Calculated positions (Å), a relaxed molecule. Atoms in the order of the SMILES, hydrogens last

COc1ccc(-c2ccc(Cl)cc2)o1:

Bonds of each atom but hydrogen, with their lengths:
C1: O2 1.420, H15 1.083, H16 1.090, H17 1.090
O2: C1 1.420, C3 1.331
C3: O2 1.331, C4 1.360, O14 1.344
C4: C3 1.360, C5 1.434, H18 1.073
C5: C4 1.434, C6 1.359, H19 1.076
C6: C5 1.359, C7 1.453, O14 1.378
C7: C6 1.453, C8 1.399, C13 1.397
C8: C7 1.399, C9 1.385, H20 1.081
C9: C8 1.385, C10 1.390, H21 1.079
C10: C9 1.390, Cl11 1.731, C12 1.388
Cl11: C10 1.731
C12: C10 1.388, C13 1.388, H22 1.079
C13: C7 1.397, C12 1.388, H23 1.080
O14: C3 1.344, C6 1.378

Angles: C1–O2–C3 113°, O2–C3–C4 135°, O2–C3–O14 113°, C4–C3–O14 112°, C3–C4–C5 105°, C4–C5–C6 107°, C5–C6–C7 134°, C5–C6–O14 109°, C7–C6–O14 117°, C6–C7–C8 120°, C6–C7–C13 121°, C8–C7–C13 119°, C7–C8–C9 121°, C8–C9–C10 119°, C9–C10–Cl11 120°, C9–C10–C12 121°, Cl11–C10–C12 120°, C10–C12–C13 119°, C7–C13–C12 121°, C3–O14–C6 107°

atom x y z
C1 2.394 -3.368 1.903
O2 1.522 -2.900 0.884
C3 1.222 -1.609 1.004
C4 1.560 -0.626 1.881
C5 0.869 0.539 1.409
C6 0.177 0.174 0.298
C7 -0.705 0.874 -0.620
C8 -0.988 2.231 -0.432
C9 -1.831 2.907 -1.298
C10 -2.401 2.224 -2.366
Cl11 -3.459 3.064 -3.449
C12 -2.135 0.878 -2.574
C13 -1.287 0.209 -1.702
O14 0.396 -1.162 0.043
H15 2.556 -4.420 1.705
H16 1.936 -3.239 2.884
H17 3.343 -2.832 1.868
H18 2.202 -0.711 2.737
H19 0.890 1.520 1.850
H20 -0.545 2.765 0.397
H21 -2.050 3.954 -1.153
H22 -2.586 0.364 -3.409
H23 -1.077 -0.839 -1.858